# Computed conformers (isolated molecules, atoms numbered as in the SMILES, hydrogens last, machine-learned potential, ±0.4 kJ/mol)

## CN(CC(N)=O)c1cc[nH]c1CC[Si](C)(C)C

conformer: shape, ΔE (kJ/mol)
1: C1-N2-C3-C4 75°; N2-C3-C4-N5 24°; C3-C4-N5-H23 1°; C1-N2-C7-C8 97°; N10-C11-C12-C13 54°, 0.0
2: C1-N2-C3-C4 168°; N2-C3-C4-N5 -33°; C3-C4-N5-H23 173°; C1-N2-C7-C8 114°; N10-C11-C12-C13 53°, 0.7
3: C1-N2-C3-C4 80°; N2-C3-C4-N5 22°; C3-C4-N5-H23 -6°; C1-N2-C7-C8 53°; N10-C11-C12-C13 105°, 3.7
4: C1-N2-C3-C4 80°; N2-C3-C4-N5 25°; C3-C4-N5-H23 -179°; C1-N2-C7-C8 45°; N10-C11-C12-C13 -109°, 4.9
5: C1-N2-C3-C4 76°; N2-C3-C4-N5 21°; C3-C4-N5-H23 -6°; C1-N2-C7-C8 5°; N10-C11-C12-C13 -121°, 6.8

## CN(CC(N)=O)c1cccnc1

1: C1-N2-C3-C4 130°; N2-C3-C4-N5 -19°; C3-C4-N5-H18 11°; C1-N2-C7-C8 168°, 0.0
2: C1-N2-C3-C4 124°; N2-C3-C4-N5 -13°; C3-C4-N5-H18 175°; C1-N2-C7-C8 -10°, 2.1
3: C1-N2-C3-C4 152°; N2-C3-C4-N5 -29°; C3-C4-N5-H18 176°; C1-N2-C7-C8 139°, 2.4
4: C1-N2-C3-C4 88°; N2-C3-C4-N5 16°; C3-C4-N5-H18 0°; C1-N2-C7-C8 2°, 3.0